A distorted molecule: calculated positions (Å) and forces (kJ/mol/Å, ±0.9); atoms in the order of the SMILES, hydrogens last

## CC(=O)C[C@@H]1NC(=O)[C@@H]1C=O

Energy above the relaxed shape: 393.0 kJ/mol

C1: at (-3.064, -0.885, -0.029); force (856.5, -446.9, 891.3)
C2: at (-1.945, -0.119, -0.406); force (413.8, 526.1, -535.0)
O3: at (-1.911, 0.638, -1.525); force (-76.3, -353.7, 507.9)
C4: at (-0.570, -0.069, 0.428); force (-401.6, -368.1, 290.4)
C5: at (0.341, 0.874, -0.111); force (291.6, 236.4, -208.7)
N6: at (0.801, 0.516, -1.458); force (275.5, -163.9, -508.1)
C7: at (2.312, 0.282, -1.203); force (-970.8, 260.5, 471.3)
O8: at (3.239, -0.064, -1.748); force (427.3, -153.5, -296.2)
C9: at (1.869, 0.693, 0.304); force (-21.0, 58.8, 2.0)
C10: at (2.250, -0.295, 1.382); force (297.9, 214.3, -165.8)
O11: at (1.597, -0.684, 2.274); force (-188.4, -115.8, 181.6)
H12: at (-3.330, -0.619, 1.071); force (67.2, -57.9, -141.5)
H13: at (-3.840, -0.806, -0.458); force (-960.0, 104.2, -637.1)
H14: at (-2.676, -2.045, 0.025); force (-109.0, 258.8, -8.3)
H15: at (-0.140, -1.145, 0.555); force (-65.6, 166.7, -72.0)
H16: at (-0.858, 0.112, 1.548); force (44.3, 13.1, -183.8)
H17: at (-0.065, 1.965, -0.109); force (77.9, -178.5, 28.0)
H18: at (0.347, 0.331, -2.491); force (77.0, 90.1, 370.3)
H19: at (2.295, 1.694, 0.503); force (14.6, -57.4, 30.5)
H20: at (3.363, -0.478, 1.362); force (-51.0, -33.2, -16.8)